Molecules in contact (computed, isolated molecules, best geometry found, against the relaxed molecules far apart, from a machine-learned potential, ±0.1 kcal/mol)

pair: binding energy (kcal/mol)
S with CC: 1.0
CCC(C)CC with CN: 2.1
C#C[C@@H](Cl)CBr with Br: 3.4
NCCCF with N: 3.9
ClC(Cl)[C@@H]1CO1 with CN: 4.6
ClC(Cl)Cl with C=CC=O: 5.2
S[C@@H]1C[N@@]1Br with CBr: 5.5
FC=S with c1cnc[nH]1: 5.6
CC[C@@H](F)Cl with Nc1ccccc1: 5.9
O=NCCCO with N: 6.4
N#CC(Cl)Cl with C1CO1: 7.1
NC(=S)CCl with O=c1cc[nH]c(=O)[nH]1: 15.6